Proton affinities of Nc1ccc(C=CC(O)Oc2ccccc2)cc1 (computed, gas phase, 298.15 K, ±0.03 eV)

ion formed	atom	proton affinity (eV)
[NH3+]c1ccc(C=CC(O)Oc2ccccc2)cc1	N	9.114